# Calculated geometry and vibrations (gas phase, Å, at the energy minimum)

## O=C(/C=C/[C@@H](O)S)C(F)F, C5H6F2O2S

Vibrational wavenumbers, cm⁻¹: 27, 43, 89, 100, 132, 225, 252, 261, 281, 306, 376, 410, 423, 577, 605, 666, 713, 742, 871, 914, 933, 993, 1019, 1104, 1142, 1147, 1203, 1237, 1297, 1321, 1352, 1380, 1383, 1412, 1686, 1766, 2698, 3019, 3134, 3188, 3220, 3836
Zero-point energy: 284 kJ/mol
Entropy at 298.15 K (vibrations below 60 cm^-1 counted as 60): 439.5 J/(mol K)
Rotational constants (GHz): 2.174, 0.475, 0.446

16
O=C(/C=C/[C@@H](O)S)C(F)F
C 0.3720 -1.2148 -1.2470
C -0.1556 -0.2216 -0.2920
C 0.0777 1.9670 0.8785
O 1.3955 -1.0954 -1.8843
H 1.4406 1.0979 -0.6072
S 1.3275 2.1746 2.1933
H 1.3413 0.8855 2.5549
C 0.5138 0.9142 -0.0785
H 0.0879 2.9395 0.3755
H -1.3698 2.2358 2.1192
H -1.0841 -0.4333 0.2170
F -1.7195 -2.1480 -1.7912
C -0.4598 -2.4833 -1.4209
O -1.1948 1.6566 1.3741
H -0.0273 -3.1503 -2.1623
F -0.5454 -3.1244 -0.2291

## O=C(/C=C\[C@@H](O)S)C(F)F, C5H6F2O2S

Vibrational wavenumbers, cm⁻¹: 32, 39, 62, 151, 189, 216, 257, 269, 323, 364, 422, 438, 570, 613, 633, 665, 734, 760, 824, 885, 933, 961, 1009, 1110, 1145, 1150, 1241, 1263, 1275, 1347, 1380, 1381, 1455, 1481, 1651, 1742, 2696, 3092, 3135, 3167, 3196, 3661
Zero-point energy: 287 kJ/mol
Entropy at 298.15 K (vibrations below 60 cm^-1 counted as 60): 429.4 J/(mol K)
Rotational constants (GHz): 2.384, 0.544, 0.527

16
O=C(/C=C\[C@@H](O)S)C(F)F
H 1.8762 -0.1595 0.6425
F -2.3947 -0.4528 2.0925
C -0.5499 -0.7532 0.6580
C 0.1181 1.2473 -0.7155
H 1.9987 2.1804 -0.8801
S 2.1081 0.2871 -2.2382
H -0.2675 2.0605 -1.3187
O 2.2164 0.7284 0.4573
H 1.3623 -0.7996 -2.0019
C -1.7827 -1.3747 1.3147
O 0.5137 -1.3333 0.7952
H -1.8401 0.7145 -0.2442
C 1.6159 1.1761 -0.7047
H -1.5186 -2.2429 1.9132
F -2.6592 -1.7397 0.3480
C -0.7966 0.4614 -0.1180

## C[C@@H]1C(=O)OC[C@@H]1F, C5H7FO2

Vibrational wavenumbers, cm⁻¹: 87, 179, 191, 242, 252, 388, 487, 527, 622, 733, 778, 794, 881, 936, 993, 1025, 1074, 1099, 1134, 1173, 1202, 1255, 1290, 1326, 1366, 1380, 1410, 1424, 1502, 1509, 1512, 1859, 3037, 3061, 3067, 3114, 3141, 3149, 3154
Zero-point energy: 313 kJ/mol
Entropy at 298.15 K (vibrations below 60 cm^-1 counted as 60): 352.7 J/(mol K)
Rotational constants (GHz): 2.760, 2.286, 1.485

15
C[C@@H]1C(=O)OC[C@@H]1F
C -0.8410 -0.7314 -1.4921
H -1.7778 -0.7780 0.4872
H 0.5659 -1.2008 0.8216
H -0.8985 -1.8198 -1.5157
C 0.3440 -0.1849 0.4790
F -1.5471 1.0990 -0.1725
C 1.1959 0.0230 -0.7631
H 1.6904 0.7845 1.8282
H 0.3850 1.8218 1.2547
C -1.0609 -0.1981 -0.0894
H 0.0523 0.5862 2.4715
C 0.6326 0.8151 1.5798
H -1.5442 -0.3048 -2.2006
O 0.4804 -0.3227 -1.8654
O 2.3230 0.4110 -0.8235

## CN(C)c1cc(F)ccn1, C7H9FN2

Vibrational wavenumbers, cm⁻¹: 73, 116, 126, 165, 234, 244, 266, 375, 418, 467, 510, 527, 572, 659, 747, 753, 803, 842, 909, 982, 988, 1033, 1088, 1098, 1133, 1159, 1179, 1251, 1276, 1309, 1339, 1388, 1446, 1456, 1489, 1497, 1508, 1514, 1528, 1552, 1621, 1663, 2994, 3008, 3090, 3108, 3141, 3171, 3175, 3236, 3244
Zero-point energy: 404 kJ/mol
Entropy at 298.15 K (vibrations below 60 cm^-1 counted as 60): 397.2 J/(mol K)
Rotational constants (GHz): 2.595, 0.963, 0.710

19
CN(C)c1cc(F)ccn1
C -1.7642 0.5080 -1.5798
C -0.1885 0.0088 0.0095
C -0.5106 2.2635 -0.6645
F -0.1924 3.5614 -0.5801
N 0.4086 -0.9498 0.7889
H 1.9284 -1.4691 2.0887
H -2.0350 2.5790 -2.1557
H 0.5967 -2.9644 1.2222
H 0.8220 -2.5835 -0.4984
C 0.2497 -2.3402 0.4024
H 1.4538 0.2188 2.1811
H -0.7947 -2.5503 0.2048
C 0.1741 1.3673 0.1197
C 1.6229 -0.6108 1.4971
H 2.4437 -0.3444 0.8214
C -1.5072 1.8685 -1.5408
N -1.1350 -0.4081 -0.8433
H -2.5221 0.1248 -2.2511
H 0.9497 1.7206 0.7779